Enthalpies of homolysis (calculated, isolated molecules, 298.15 K, some bonds left out, ±0.5 kcal/mol):

COC1CC=CCC1

bond	radicals formed	enthalpy of homolysis (kcal/mol)
C-O	[CH3] + [O]C1CC=CCC1	83.6
C-O	C[O] + [CH]1CC=CCC1	86.4
C-H	[CH2]OC1CC=CCC1 + [H]	95.2
C-H	CO[C]1CC=CCC1 + [H]	95.1
C-H	COC1[CH]C=CCC1 + [H]	85.4
C-H	COC1C[C]=CCC1 + [H]	109.3
C-H	COC1CC=[C]CC1 + [H]	110.0
C-H	COC1C[CH]C=CC1 + [H]	84.0
C-H	COC1[CH]CC=CC1 + [H]	99.7

CCC1CC(Cc2ccccc2)CO1

bond	radicals formed	enthalpy of homolysis (kcal/mol)
C-C	[CH3] + [CH2]C1CC(Cc2ccccc2)CO1	90.7
C-C	[CH2]C + [CH]1CC(Cc2ccccc2)CO1	85.2
C-C	CCC1C[CH]CO1 + [CH2]c1ccccc1	75.8
C-C	[CH2]C1COC(CC)C1 + [c]1ccccc1	103.1
C-H	[CH2]CC1CC(Cc2ccccc2)CO1 + [H]	101.8
C-H	C[CH]C1CC(Cc2ccccc2)CO1 + [H]	100.0
C-H	CC[C]1CC(Cc2ccccc2)CO1 + [H]	93.1
C-H	CCC1[CH]C(Cc2ccccc2)CO1 + [H]	98.3
C-H	CCC1C[C](Cc2ccccc2)CO1 + [H]	96.6
C-H	CCC1CC([CH]c2ccccc2)CO1 + [H]	88.6
C-H	CCC1CC(Cc2[c]cccc2)CO1 + [H]	112.6
C-H	CCC1CC(Cc2c[c]ccc2)CO1 + [H]	112.5
C-H	CCC1CC(Cc2cc[c]cc2)CO1 + [H]	112.9
C-H	CCC1CC(Cc2ccccc2)[CH]O1 + [H]	93.4

O=CCC(=O)CC(F)(F)F

bond	radicals formed	enthalpy of homolysis (kcal/mol)
C-C	[CH]=O + [CH2]C(=O)CC(F)(F)F	76.2
C-C	[CH2]C=O + O=[C]CC(F)(F)F	76.5
C-C	O=[C]CC=O + [CH2]C(F)(F)F	84.6
C-C	[CH2]C(=O)CC=O + F[C](F)F	92.2
C-F	O=CCC(=O)C[C](F)F + [F]	126.4
C-H	O=[C]CC(=O)CC(F)(F)F + [H]	89.8
C-H	O=C[CH]C(=O)CC(F)(F)F + [H]	91.0
C-H	O=CCC(=O)[CH]C(F)(F)F + [H]	99.6

NC=CC(=O)CCF

bond	radicals formed	enthalpy of homolysis (kcal/mol)
C-N	[NH2] + [CH]=CC(=O)CCF	112.2
C-C	[CH]=CN + O=[C]CCF	108.1
C-C	NC=C[C]=O + [CH2]CF	86.4
C-C	[CH2]C(=O)C=CN + [CH2]F	85.9
C-F	[CH2]CC(=O)C=CN + [F]	112.6
N-H	[NH]C=CC(=O)CCF + [H]	96.2
C-H	N[C]=CC(=O)CCF + [H]	109.4
C-H	NC=[C]C(=O)CCF + [H]	115.6
C-H	NC=CC(=O)[CH]CF + [H]	93.0
C-H	NC=CC(=O)C[CH]F + [H]	100.1

CCc1coc(NC(C)=O)n1

bond	radicals formed	enthalpy of homolysis (kcal/mol)
C-C	[CH3] + [CH2]c1coc(NC(C)=O)n1	78.3
C-C	[CH2]C + CC(=O)Nc1n[c]co1	111.2
C-N	CCc1co[c]n1 + CC([NH])=O	117.9
C-N	CCc1coc([NH])n1 + C[C]=O	77.4
C-C	CCc1coc(N[C]=O)n1 + [CH3]	90.3
C-H	[CH2]Cc1coc(NC(C)=O)n1 + [H]	102.1
C-H	C[CH]c1coc(NC(C)=O)n1 + [H]	87.7
C-H	CCc1[c]oc(NC(C)=O)n1 + [H]	122.2
N-H	CCc1coc([N]C(C)=O)n1 + [H]	94.2
C-H	[CH2]C(=O)Nc1nc(CC)co1 + [H]	97.9

NC(CCO)C(=O)O

bond	radicals formed	enthalpy of homolysis (kcal/mol)
C-N	[NH2] + O=C(O)[CH]CCO	81.8
C-C	N[CH]C(=O)O + [CH2]CO	73.0
C-C	[CH2]C(N)C(=O)O + [CH2]O	89.9
C-O	[CH2]CC(N)C(=O)O + [OH]	96.5
C-C	N[CH]CCO + O=[C]O	87.3
C-O	NC([C]=O)CCO + [OH]	109.0
N-H	[NH]C(CCO)C(=O)O + [H]	101.9
C-H	N[C](CCO)C(=O)O + [H]	79.5
C-H	NC([CH]CO)C(=O)O + [H]	100.7
C-H	NC(C[CH]O)C(=O)O + [H]	94.1
O-H	NC(CC[O])C(=O)O + [H]	106.4

C=CCOC(C=C)OC(C)=O

bond	radicals formed	enthalpy of homolysis (kcal/mol)
C-C	[CH]=C + [CH2]OC(C=C)OC(C)=O	98.2
C-O	[CH2]C=C + C=CC([O])OC(C)=O	71.1
C-O	C=CC[O] + C=C[CH]OC(C)=O	75.0
C-C	C=CCO[CH]OC(C)=O + [CH]=C	100.4
C-O	C=C[CH]OCC=C + CC([O])=O	74.9
C-O	C=CCOC([O])C=C + C[C]=O	97.6
C-C	C=CCOC(C=C)O[C]=O + [CH3]	93.1
C-H	[CH]=CCOC(C=C)OC(C)=O + [H]	111.3
C-H	C=[C]COC(C=C)OC(C)=O + [H]	108.8
C-H	C=C[CH]OC(C=C)OC(C)=O + [H]	81.5
C-H	C=CCO[C](C=C)OC(C)=O + [H]	86.5
C-H	C=[C]C(OCC=C)OC(C)=O + [H]	110.8
C-H	[CH]=CC(OCC=C)OC(C)=O + [H]	112.0
C-H	[CH2]C(=O)OC(C=C)OCC=C + [H]	98.7

O=[N+]([O-])C1CCCCS1

bond	radicals formed	enthalpy of homolysis (kcal/mol)
C-H	O=[N+]([O-])C1[CH]CCCS1 + [H]	98.9
C-H	O=[N+]([O-])C1C[CH]CCS1 + [H]	99.5
C-H	O=[N+]([O-])C1CC[CH]CS1 + [H]	98.8
C-H	O=[N+]([O-])C1CCC[CH]S1 + [H]	96.7
C-N	O=[N+][O-] + [CH]1CCCCS1	54.2